Effects of one substituent, computed (isolated molecules):

Length of the C-N bond:

| substituent | molecule | length of the C-N bond (Å) |
| --- | --- | --- |
| bromo | CS(=O)(=O)NCBr | 1.411 |
| trifluoromethyl | CS(=O)(=O)NCC(F)(F)F | 1.442 |
| formyl | CS(=O)(=O)NCC=O | 1.447 |
| methylthio | CSCNS(C)(=O)=O | 1.455 |
| hydroxy | CS(=O)(=O)NCO | 1.456 |
| ethyl | CCCNS(C)(=O)=O | 1.463 |
| vinyl | C=CCNS(C)(=O)=O | 1.468 |
| amino | CS(=O)(=O)NCN | 1.474 |

Length of the C=O bond:

| substituent | molecule | length of the C=O bond (Å) |
| --- | --- | --- |
| ethynyl | C#CCC(=O)N(C)CC1CC1 | 1.221 |
| amino | CN(CC1CC1)C(=O)CN | 1.223 |
| acetyl | CC(=O)CC(=O)N(C)CC1CC1 | 1.224 |
| mercapto | CN(CC1CC1)C(=O)CS | 1.225 |
| aminomethyl | CN(CC1CC1)C(=O)CCN | 1.226 |
| tert-butyl | CN(CC1CC1)C(=O)CC(C)(C)C | 1.226 |
| methylsulfonyl | CN(CC1CC1)C(=O)CS(C)(=O)=O | 1.227 |
| hydroxymethyl | CN(CC1CC1)C(=O)CCO | 1.230 |

Length of the O=P bond:

| substituent | molecule | length of the O=P bond (Å) |
| --- | --- | --- |
| chloromethyl | CP(C)(=O)c1cccc(CCl)c1 | 1.476 |
| acetoxy | CC(=O)Oc1cccc(P(C)(C)=O)c1 | 1.476 |
| carboxymethyl | CP(C)(=O)c1cccc(CC(=O)O)c1 | 1.476 |
| propynyl | CC#Cc1cccc(P(C)(C)=O)c1 | 1.476 |
| 4-fluorophenyl | CP(C)(=O)c1cccc(-c2ccc(F)cc2)c1 | 1.476 |
| vinyl | C=Cc1cccc(P(C)(C)=O)c1 | 1.476 |
| 4-methylphenyl | Cc1ccc(-c2cccc(P(C)(C)=O)c2)cc1 | 1.476 |
| 2-oxopropyl | CC(=O)Cc1cccc(P(C)(C)=O)c1 | 1.476 |